Conformers (calculated, isolated molecules, atoms numbered as in the SMILES, hydrogens last, ±0.4 kJ/mol):

**C#CC[C@@H](c1nnn[nH]1)[C@@H]1CC[C@](OCc2ccnnc2)(SC)C1**

conformer	shape	relative energy (kJ/mol)
1	C2-C3-C4-C5 -69°; C3-C4-C5-N6 -131°; C3-C4-C10-C11 175°; C12-C13-O14-C15 -63°; C13-O14-C15-C16 174°	0.0
2	C2-C3-C4-C5 172°; C3-C4-C5-N6 43°; C3-C4-C10-C11 -71°; C12-C13-O14-C15 165°; C13-O14-C15-C16 -100°	0.7
3	C2-C3-C4-C5 -68°; C3-C4-C5-N6 -131°; C3-C4-C10-C11 -178°; C12-C13-O14-C15 175°; C13-O14-C15-C16 -179°	3.8
4	C2-C3-C4-C5 65°; C3-C4-C5-N6 117°; C3-C4-C10-C11 175°; C12-C13-O14-C15 -57°; C13-O14-C15-C16 -158°	4.8
5	C2-C3-C4-C5 63°; C3-C4-C5-N6 71°; C3-C4-C10-C11 -57°; C12-C13-O14-C15 -63°; C13-O14-C15-C16 -179°	11.7

**C#CC[C@@H](c1nnn[nH]1)[C@H]1CC[C@](OCc2ccnnc2)(SC)C1**

conformer	shape	relative energy (kJ/mol)
1	C2-C3-C4-C5 72°; C3-C4-C5-N6 110°; C3-C4-C10-C11 58°; C12-C13-O14-C15 -60°; C13-O14-C15-C16 -177°	0.0
2	C2-C3-C4-C5 67°; C3-C4-C5-N6 125°; C3-C4-C10-C11 175°; C12-C13-O14-C15 -51°; C13-O14-C15-C16 98°	0.4
3	C2-C3-C4-C5 67°; C3-C4-C5-N6 127°; C3-C4-C10-C11 175°; C12-C13-O14-C15 169°; C13-O14-C15-C16 170°	4.9
4	C2-C3-C4-C5 67°; C3-C4-C5-N6 130°; C3-C4-C10-C11 175°; C12-C13-O14-C15 -64°; C13-O14-C15-C16 -108°	5.1
5	C2-C3-C4-C5 173°; C3-C4-C5-N6 -152°; C3-C4-C10-C11 177°; C12-C13-O14-C15 176°; C13-O14-C15-C16 -174°	12.3